## Electron affinities of radicals, computed (gas phase, 298.15 K, ±0.5 kcal/mol)

radical: anion, electron affinity (kcal/mol)
- [O]C(=O)C1C=CCCC1C1CO1: O=C([O-])C1C=CCCC1C1CO1, 85.2
- O=C(O)[C]1C=CCCC1C1CO1: O=C(O)[C-]1C=CCCC1C1CO1, 42.4
- [O]C(=O)C1C=CCCC1c1ccncc1: O=C([O-])C1C=CCCC1c1ccncc1, 88.0
- O=C(O)[C]1C=CCCC1c1ccncc1: O=C(O)[C-]1C=CCCC1c1ccncc1, 46.0
- [O]C(=O)C1CCC=CC1B(O)O: O=C([O-])C1CCC=CC1B(O)O, 96.3
- O=C(O)[C]1CCC=CC1B(O)O: O=C(O)[C-]1CCC=CC1B(O)O, 46.8
- [O]B(O)C1C=CCCC1C(=O)O: O=C(O)C1CCC=CC1B([O-])O, 76.5
- [O]C(=O)CC1C=CCCC1: O=C([O-])CC1C=CCCC1, 79.5
- O=C(O)[CH]C1C=CCCC1: O=C(O)[CH-]C1C=CCCC1, 42.4
- [O]C(=O)CC1CC=CCC1: O=C([O-])CC1CC=CCC1, 79.1
- O=C(O)[CH]C1CC=CCC1: O=C(O)[CH-]C1CC=CCC1, 40.9
- [O]C(=O)CC1CCC=CC1C(=O)O: O=C([O-])CC1CCC=CC1C(=O)O, 101.2
- O=C(O)[CH]C1CCC=CC1C(=O)O: O=C(O)[CH-]C1CCC=CC1C(=O)O, 46.1
- O=C(O)CC1CCC=C[C]1C(=O)O: O=C(O)CC1CCC=C[C-]1C(=O)O, 45.5
- [O]C(=O)C1C=CCCC1CC(=O)O: O=C(O)CC1CCC=CC1C(=O)[O-], 101.3
- O=C[C]1CC=CCC1: O=C[C-]1CC=CCC1, 37.9
- [O]B(O)C1C=CCCC1c1ccccc1: [O-]B(O)C1C=CCCC1c1ccccc1, 76.5
- [O]C1C=CCCC1: [O-]C1C=CCCC1, 44.9